Calculated geometry and vibrations (gas phase, Å, at the energy minimum)

**OB(O)/C=C(/O)CC(F)(F)F, C4H6BF3O3**

17
C4H6BF3O3
O 1.798 -0.006 -2.688
B 0.802 -0.017 -1.748
O -0.263 -0.835 -1.996
C 0.874 0.867 -0.480
C 0.020 0.877 0.557
O 0.158 1.689 1.636
C -1.200 0.022 0.702
C -0.978 -1.169 1.605
F -2.093 -1.909 1.672
F -0.662 -0.818 2.854
F -0.001 -1.962 1.158
H 2.530 0.568 -2.468
H -0.146 -1.316 -2.818
H 1.710 1.560 -0.400
H 0.962 2.205 1.537
H -1.507 -0.366 -0.263
H -2.004 0.610 1.140

Harmonic vibrations (cm^-1): 24, 46, 58, 154, 157, 191, 278, 312, 378, 391, 468, 488, 499, 541, 546, 554, 560, 564, 662, 714, 838, 850, 863, 941, 960, 1014, 1040, 1115, 1184, 1215, 1223, 1290, 1321, 1373, 1392, 1419, 1467, 1481, 1698, 3096, 3099, 3179, 3815, 3858, 3901
Zero-point energy: 306.3 kJ/mol
Entropy at 298.15 K (vibrations below 60 cm^-1 counted as 60): 436.3 J/(mol K)
Rotational constants (GHz): 1.688, 0.700, 0.565

**C[C@@H](c1cccc(O)c1)[C@@H]1OO[C@@H]2[C@H]1[C@H]([Si](C)(C)C)CCC[C@@H]2O, C19H30O4Si**

54
C19H30O4Si
C -1.661 -2.309 2.008
C -1.034 -0.983 1.585
C -0.181 -0.372 2.674
C 0.749 -1.130 3.391
C 1.512 -0.536 4.384
C 1.366 0.816 4.688
C 0.439 1.568 3.982
O 0.228 2.897 4.222
C -0.332 0.977 2.984
C -0.330 -1.152 0.230
O 0.697 -2.139 0.231
O 1.875 -1.401 0.680
C 1.831 -0.159 -0.039
C 0.339 0.112 -0.328
C -0.051 0.440 -1.781
Si -1.791 1.177 -1.913
C -3.113 -0.133 -1.704
C -1.965 1.951 -3.606
C -2.027 2.509 -0.621
C 0.127 -0.715 -2.783
C 1.547 -0.898 -3.301
C 2.569 -1.285 -2.242
C 2.830 -0.214 -1.190
O 4.120 -0.395 -0.613
H -2.199 -2.198 2.948
H -2.362 -2.658 1.248
H -0.900 -3.076 2.134
H -1.845 -0.273 1.386
H 0.894 -2.173 3.155
H 2.235 -1.125 4.931
H 1.962 1.274 5.467
H 0.806 3.178 4.935
H -1.060 1.589 2.468
H -1.067 -1.553 -0.470
H 2.212 0.570 0.679
H 0.048 0.959 0.295
H 0.593 1.269 -2.110
H -3.163 -0.511 -0.681
H -4.092 0.286 -1.943
H -2.947 -0.982 -2.369
H -1.846 1.224 -4.410
H -1.224 2.738 -3.755
H -2.953 2.403 -3.715
H -2.075 2.101 0.389
H -1.216 3.238 -0.647
H -2.960 3.047 -0.799
H -0.211 -1.652 -2.333
H -0.523 -0.549 -3.647
H 1.542 -1.666 -4.076
H 1.869 0.030 -3.786
H 2.271 -2.212 -1.745
H 3.528 -1.470 -2.728
H 2.868 0.768 -1.667
H 4.074 -1.201 -0.091

Harmonic vibrations (cm^-1): 20, 29, 38, 45, 63, 81, 94, 118, 126, 139, 156, 161, 169, 177, 193, 198, 205, 210, 219, 229, 241, 264, 267, 273, 290, 305, 320, 328, 338, 364, 392, 419, 436, 439, 474, 479, 526, 540, 579, 608, 618, 626, 676, 676, 692, 697, 710, 712, 722, 758, 763, 777, 786, 800, 810, 845, 852, 861, 865, 872, 883, 890, 894, 906, 923, 935, 958, 980, 984, 1002, 1017, 1025, 1037, 1061, 1078, 1089, 1098, 1106, 1116, 1132, 1138, 1141, 1174, 1181, 1185, 1198, 1219, 1246, 1264, 1280, 1287, 1287, 1289, 1296, 1298, 1304, 1316, 1320, 1336, 1344, 1346, 1351, 1364, 1367, 1377, 1395, 1402, 1407, 1414, 1421, 1436, 1458, 1459, 1460, 1471, 1473, 1477, 1488, 1492, 1499, 1501, 1509, 1513, 1530, 1642, 1667, 2971, 3011, 3011, 3021, 3023, 3025, 3026, 3038, 3040, 3048, 3055, 3059, 3066, 3070, 3072, 3094, 3103, 3105, 3107, 3108, 3111, 3112, 3113, 3132, 3169, 3180, 3192, 3213, 3799, 3844
Zero-point energy: 1212.5 kJ/mol
Entropy at 298.15 K (vibrations below 60 cm^-1 counted as 60): 707.1 J/(mol K)
Rotational constants (GHz): 0.284, 0.179, 0.144

**C[C@@H](c1cccc(O)c1)[C@H]1OO[C@@H]2[C@@H]1[C@@H]([Si](C)(C)C)CCC[C@H]2O, C19H30O4Si**

54
C19H30O4Si
C 0.522 -0.209 -3.815
C 0.922 0.150 -2.388
C 0.601 1.583 -2.031
C 1.580 2.438 -1.531
C 1.250 3.734 -1.142
C -0.054 4.196 -1.241
C -1.033 3.345 -1.745
O -2.305 3.831 -1.824
C -0.710 2.053 -2.139
C 0.236 -0.772 -1.376
O 0.502 -2.152 -1.648
O 1.719 -2.406 -0.894
C 1.398 -1.870 0.390
C 0.709 -0.544 0.073
C -0.331 -0.076 1.103
Si -2.083 -0.813 1.025
C -2.946 -0.401 2.634
C -2.043 -2.668 0.802
C -3.121 -0.027 -0.332
C 0.207 -0.225 2.545
C 1.708 0.024 2.746
C 2.571 -1.220 2.538
C 2.723 -1.704 1.109
O 3.421 -2.937 1.179
H 1.026 0.439 -4.530
H -0.553 -0.098 -3.962
H 0.785 -1.243 -4.029
H 2.000 0.004 -2.275
H 2.601 2.089 -1.446
H 2.018 4.391 -0.757
H -0.327 5.197 -0.943
H -2.875 3.155 -2.199
H -1.491 1.408 -2.525
H -0.846 -0.684 -1.481
H 0.746 -2.570 0.919
H 1.493 0.217 0.032
H -0.470 0.998 0.920
H -2.476 -0.879 3.493
H -2.958 0.676 2.814
H -3.984 -0.739 2.591
H -1.520 -3.155 1.628
H -3.059 -3.065 0.779
H -1.544 -2.956 -0.125
H -2.960 1.052 -0.359
H -2.922 -0.429 -1.326
H -4.177 -0.199 -0.118
H -0.355 0.459 3.182
H -0.011 -1.229 2.928
H 2.049 0.848 2.114
H 1.861 0.351 3.775
H 2.154 -2.045 3.121
H 3.578 -1.047 2.921
H 3.308 -0.975 0.532
H 3.466 -3.302 0.292

Harmonic vibrations (cm^-1): 22, 31, 38, 48, 65, 66, 108, 115, 137, 154, 166, 178, 181, 189, 198, 212, 215, 218, 226, 232, 238, 246, 255, 284, 308, 315, 341, 351, 357, 371, 403, 409, 412, 444, 471, 478, 507, 536, 541, 566, 597, 606, 632, 636, 685, 694, 698, 704, 715, 741, 766, 769, 781, 802, 816, 852, 860, 863, 866, 872, 881, 901, 912, 929, 941, 974, 987, 989, 1002, 1014, 1016, 1045, 1058, 1077, 1082, 1094, 1103, 1107, 1124, 1136, 1148, 1156, 1174, 1175, 1192, 1205, 1232, 1246, 1259, 1260, 1282, 1286, 1290, 1290, 1296, 1308, 1312, 1330, 1342, 1348, 1350, 1361, 1369, 1374, 1379, 1389, 1392, 1399, 1412, 1420, 1441, 1459, 1461, 1464, 1471, 1475, 1480, 1490, 1492, 1499, 1500, 1504, 1510, 1542, 1649, 1658, 2982, 2983, 2999, 3021, 3021, 3026, 3027, 3036, 3036, 3038, 3044, 3051, 3072, 3080, 3090, 3091, 3100, 3100, 3104, 3111, 3112, 3113, 3118, 3134, 3161, 3176, 3194, 3212, 3824, 3837
Zero-point energy: 1213.8 kJ/mol
Entropy at 298.15 K (vibrations below 60 cm^-1 counted as 60): 702.0 J/(mol K)
Rotational constants (GHz): 0.274, 0.184, 0.159